# Vibrations, calculated (gas phase, harmonic)

## C/N=C(\CF)Cc1ccc([N+](=O)[O-])cc1, C10H11FN2O2

Vibrational wavenumbers, cm⁻¹: 24, 44, 47, 58, 77, 102, 120, 183, 236, 251, 280, 305, 367, 387, 418, 466, 480, 528, 532, 595, 641, 653, 709, 756, 801, 818, 854, 872, 879, 933, 987, 1000, 1018, 1037, 1051, 1089, 1096, 1118, 1133, 1142, 1197, 1200, 1224, 1280, 1296, 1323, 1340, 1354, 1386, 1396, 1436, 1449, 1480, 1489, 1496, 1523, 1534, 1584, 1648, 1655, 1715, 3011, 3049, 3074, 3075, 3104, 3134, 3140, 3187, 3199, 3234, 3235
Zero-point energy: 126.6 kcal/mol
Entropy at 298.15 K (vibrations below 60 cm^-1 counted as 60): 506.5 J/(mol K)
Rotational constants (GHz): 1.295, 0.285, 0.258

## C/N=C(/CF)Oc1ccccc1, C9H10FNO

Vibrational wavenumbers, cm⁻¹: 28, 31, 63, 81, 119, 178, 226, 275, 335, 399, 419, 442, 482, 532, 622, 641, 704, 719, 760, 805, 844, 916, 924, 983, 995, 1004, 1021, 1044, 1052, 1093, 1099, 1120, 1167, 1172, 1183, 1253, 1260, 1290, 1319, 1348, 1410, 1444, 1490, 1496, 1504, 1509, 1528, 1642, 1645, 1752, 3037, 3082, 3106, 3138, 3160, 3182, 3191, 3200, 3211, 3218
Zero-point energy: 109.9 kcal/mol
Entropy at 298.15 K (vibrations below 60 cm^-1 counted as 60): 446.1 J/(mol K)
Rotational constants (GHz): 1.700, 0.615, 0.546

## C/N=C(\CF)Oc1ccccc1, C9H10FNO

Vibrational wavenumbers, cm⁻¹: 11, 39, 78, 89, 125, 227, 248, 256, 304, 343, 418, 433, 492, 554, 614, 625, 694, 707, 789, 828, 841, 872, 924, 980, 1002, 1014, 1023, 1043, 1078, 1092, 1118, 1133, 1170, 1172, 1180, 1234, 1252, 1303, 1320, 1345, 1425, 1454, 1490, 1492, 1509, 1523, 1530, 1646, 1647, 1758, 3030, 3071, 3105, 3127, 3146, 3186, 3194, 3204, 3211, 3215
Zero-point energy: 110.0 kcal/mol
Entropy at 298.15 K (vibrations below 60 cm^-1 counted as 60): 443.3 J/(mol K)
Rotational constants (GHz): 2.208, 0.486, 0.474

## C/N=C(\CF)c1ccc(Cl)cc1, C9H9ClFN

Vibrational wavenumbers, cm⁻¹: 19, 51, 69, 77, 135, 193, 235, 283, 300, 339, 388, 414, 450, 503, 516, 627, 644, 698, 735, 783, 841, 856, 946, 972, 998, 1033, 1049, 1064, 1098, 1120, 1125, 1130, 1161, 1201, 1261, 1311, 1332, 1337, 1406, 1432, 1440, 1489, 1509, 1532, 1548, 1614, 1642, 1694, 3027, 3079, 3098, 3126, 3154, 3201, 3205, 3216, 3219
Zero-point energy: 101.4 kcal/mol
Entropy at 298.15 K (vibrations below 60 cm^-1 counted as 60): 452.9 J/(mol K)
Rotational constants (GHz): 2.000, 0.376, 0.322

## C/N=C(/CN(C)C)C1CC1, C8H16N2

Vibrational wavenumbers, cm⁻¹: 58, 81, 84, 126, 139, 223, 252, 256, 276, 294, 318, 358, 399, 443, 466, 594, 634, 761, 811, 846, 869, 901, 953, 976, 1040, 1057, 1070, 1076, 1085, 1092, 1107, 1124, 1142, 1150, 1187, 1206, 1212, 1233, 1302, 1306, 1311, 1397, 1406, 1432, 1444, 1460, 1470, 1490, 1493, 1494, 1503, 1505, 1507, 1518, 1519, 1695, 2945, 2954, 2976, 3012, 3062, 3072, 3076, 3079, 3119, 3126, 3128, 3153, 3155, 3178, 3245, 3256
Zero-point energy: 146.8 kcal/mol
Entropy at 298.15 K (vibrations below 60 cm^-1 counted as 60): 438.9 J/(mol K)
Rotational constants (GHz): 1.735, 1.018, 0.784

## C/N=C(\CN(C)C)C1CC1, C8H16N2

Vibrational wavenumbers, cm⁻¹: 17, 35, 69, 86, 148, 194, 212, 261, 266, 315, 333, 353, 384, 425, 484, 591, 656, 754, 805, 837, 877, 907, 933, 990, 1031, 1055, 1068, 1072, 1087, 1099, 1122, 1131, 1140, 1156, 1169, 1209, 1215, 1223, 1244, 1310, 1312, 1382, 1430, 1436, 1444, 1456, 1469, 1487, 1492, 1498, 1499, 1504, 1506, 1517, 1527, 1715, 2935, 2940, 2978, 3018, 3048, 3076, 3079, 3083, 3123, 3124, 3127, 3144, 3147, 3202, 3237, 3250
Zero-point energy: 146.5 kcal/mol
Entropy at 298.15 K (vibrations below 60 cm^-1 counted as 60): 448.4 J/(mol K)
Rotational constants (GHz): 1.723, 0.930, 0.730